Tautomers (calculated, isolated molecules, 298.15 K, ±0.5 kcal/mol):

tautomer A	tautomer B	ΔH (A to B) (kcal/mol)	ΔG (A to B) (kcal/mol)	B at equilibrium (%)
CCC1CCN(C)C(=O)C1	CCC1C=C(O)N(C)CC1	23.8	24.3	<1